**Conformers, computed (gas phase, atoms numbered as in the SMILES, hydrogens last, machine-learned potential, ±0.4 kJ/mol)**

**CN(C)[C@@H]1CCCCCCN1**

conformer,shape,ΔE (kJ/mol)
1,C1-N2-C4-C5 -75°,0.00
2,C1-N2-C4-C5 179°,0.46
3,C1-N2-C4-C5 53°,3.59
4,C1-N2-C4-C5 -75°,8.19
5,C1-N2-C4-C5 60°,11.76

**C(=CCOc1ccccc1)=C[C@@H]1CO1**

conformer,shape,ΔE (kJ/mol)
1,C1-C2-C3-O4 -117°; C2-C3-O4-C5 75°; C3-O4-C5-C6 8°; C1-C11-C12-C13 -150°,0.00
2,C1-C2-C3-O4 -119°; C2-C3-O4-C5 76°; C3-O4-C5-C6 -175°; C1-C11-C12-C13 -151°,0.05
3,C1-C2-C3-O4 126°; C2-C3-O4-C5 180°; C3-O4-C5-C6 1°; C1-C11-C12-C13 -153°,2.67
4,C1-C2-C3-O4 -122°; C2-C3-O4-C5 -179°; C3-O4-C5-C6 -1°; C1-C11-C12-C13 -152°,2.79
5,C1-C2-C3-O4 7°; C2-C3-O4-C5 72°; C3-O4-C5-C6 -174°; C1-C11-C12-C13 -27°,5.12

**CSC(O)(O)CCF**

conformer,shape,ΔE (kJ/mol)
1,C1-S2-C3-O4 -53°; S2-C3-O4-H12 -62°; S2-C3-O5-H13 -161°; S2-C3-C6-C7 -177°; C3-C6-C7-F8 -62°,0.00
2,C1-S2-C3-O4 178°; S2-C3-O4-H12 82°; S2-C3-O5-H13 62°; S2-C3-C6-C7 -54°; C3-C6-C7-F8 -60°,2.56
3,C1-S2-C3-O4 -69°; S2-C3-O4-H12 70°; S2-C3-O5-H13 166°; S2-C3-C6-C7 171°; C3-C6-C7-F8 60°,6.64
4,C1-S2-C3-O4 175°; S2-C3-O4-H12 -50°; S2-C3-O5-H13 47°; S2-C3-C6-C7 -179°; C3-C6-C7-F8 -179°,9.23
5,C1-S2-C3-O4 -176°; S2-C3-O4-H12 -164°; S2-C3-O5-H13 45°; S2-C3-C6-C7 -55°; C3-C6-C7-F8 90°,10.51

**NN(c1ccccc1CCCc1conn1)C(F)F**

conformer,shape,ΔE (kJ/mol)
1,H20-N1-N2-C3 89°; N1-N2-C3-C4 -114°; C7-C8-C9-C10 -110°; C8-C9-C10-C11 52°; C9-C10-C11-C12 -81°,0.00
2,H20-N1-N2-C3 97°; N1-N2-C3-C4 -34°; C7-C8-C9-C10 111°; C8-C9-C10-C11 -53°; C9-C10-C11-C12 -60°,7.96
3,H20-N1-N2-C3 87°; N1-N2-C3-C4 -106°; C7-C8-C9-C10 -99°; C8-C9-C10-C11 -177°; C9-C10-C11-C12 -177°,9.68
4,H20-N1-N2-C3 -151°; N1-N2-C3-C4 -108°; C7-C8-C9-C10 88°; C8-C9-C10-C11 -66°; C9-C10-C11-C12 -64°,10.16

**CNN[C@@H]1CCNC[C@@H]1OC[C@@H](Oc1nncs1)[C@H](N)[Si](C)(C)C**

conformer,shape,ΔE (kJ/mol)
1,C1-N2-N3-C4 163°; N2-N3-C4-C5 -74°; C8-C9-O10-C11 162°; C9-O10-C11-C12 148°; O10-C11-C12-O13 -59°; N3 on C4 axial; O10 on C9 equatorial,0.00
2,C1-N2-N3-C4 -43°; N2-N3-C4-C5 -66°; C8-C9-O10-C11 171°; C9-O10-C11-C12 174°; O10-C11-C12-O13 -176°; N3 on C4 axial; O10 on C9 equatorial,2.69
3,C1-N2-N3-C4 -155°; N2-N3-C4-C5 71°; C8-C9-O10-C11 78°; C9-O10-C11-C12 -170°; O10-C11-C12-O13 67°; N3 on C4 axial; O10 on C9 equatorial,8.25
4,C1-N2-N3-C4 104°; N2-N3-C4-C5 -63°; C8-C9-O10-C11 170°; C9-O10-C11-C12 176°; O10-C11-C12-O13 -179°; hydrogen bond N3-H···N7 2.30 Å,12.33
5,C1-N2-N3-C4 162°; N2-N3-C4-C5 -75°; C8-C9-O10-C11 166°; C9-O10-C11-C12 -77°; O10-C11-C12-O13 -174°; N3 on C4 axial; O10 on C9 equatorial,14.47

**CNN[C@@H]1CCNC[C@@H]1OC[C@H](Oc1nncs1)[C@H](N)[Si](C)(C)C**

conformer,shape,ΔE (kJ/mol)
1,C1-N2-N3-C4 -93°; N2-N3-C4-C5 -73°; C8-C9-O10-C11 121°; C9-O10-C11-C12 100°; O10-C11-C12-O13 -156°; N3 on C4 equatorial; O10 on C9 axial; hydrogen bond N3-H···N15 2.29 Å,0.00
2,C1-N2-N3-C4 -44°; N2-N3-C4-C5 -147°; C8-C9-O10-C11 75°; C9-O10-C11-C12 -132°; O10-C11-C12-O13 69°; N3 on C4 equatorial; O10 on C9 axial,3.06
3,C1-N2-N3-C4 -45°; N2-N3-C4-C5 -144°; C8-C9-O10-C11 65°; C9-O10-C11-C12 62°; O10-C11-C12-O13 -90°; N3 on C4 equatorial; O10 on C9 axial,15.69
4,C1-N2-N3-C4 -138°; N2-N3-C4-C5 -154°; C8-C9-O10-C11 170°; C9-O10-C11-C12 -88°; O10-C11-C12-O13 -70°; N3 on C4 axial; O10 on C9 equatorial,32.87
5,C1-N2-N3-C4 -157°; N2-N3-C4-C5 69°; C8-C9-O10-C11 112°; C9-O10-C11-C12 78°; O10-C11-C12-O13 -167°,34.14